Bond lengths and angles, computed (gas phase, atoms numbered as in the SMILES, hydrogens last)

**C[P@](C#Cc1noc(C(=O)O)n1)C/C=C\C(F)(F)F**

bond,length (Å)
C1-P2,1.834
P2-C3,1.768
C3#C4,1.213
C4-C5,1.417
C5:N6,1.314
N6:O7,1.392
O7:C8,1.325
C8-C9,1.496
C9=O10,1.193
C9-O11,1.335
C8:N12,1.294
P2-C13,1.859
C13-C14,1.493
C14=C15,1.333
C15-C16,1.496
C16-F17,1.335
C16-F18,1.344
C16-F19,1.340
N12:C5,1.380

angle,value (degrees)
C1-P2-C3,99.6
C1-P2-C13,100.8
C3-P2-C13,97.6
P2-C3-C4,175.2
C3-C4-C5,179.6
C4-C5-N6,122.2
C4-C5-N12,123.8
N6-C5-N12,114.0
C5-N6-O7,103.7
N6-O7-C8,106.1
O7-C8-C9,120.1
O7-C8-N12,114.7
C9-C8-N12,125.2
C8-C9-O10,123.3

**C[P@](C#Cc1ocnc1OCC(F)(F)F)CS**

bond,length (Å)
C1-P2,1.832
P2-C3,1.762
C3#C4,1.217
C4-C5,1.400
C5:O6,1.384
O6:C7,1.336
C7:N8,1.295
N8:C9,1.371
C9-O10,1.343
O10-C11,1.414
C11-C12,1.513
C12-F13,1.337
C12-F14,1.332
C12-F15,1.334
P2-C16,1.849
C16-S17,1.811
C9:C5,1.363

angle,value (degrees)
C1-P2-C3,100.1
C1-P2-C16,101.7
C3-P2-C16,99.2
P2-C3-C4,176.3
C3-C4-C5,178.7
C4-C5-O6,120.0
C4-C5-C9,134.1
O6-C5-C9,106.0
C5-O6-C7,104.6
O6-C7-N8,115.4
C7-N8-C9,103.6
N8-C9-O10,123.7
N8-C9-C5,110.5
O10-C9-C5,125.7

**C[P@]([C@H](Cl)S(C)(=O)=O)[C@]1(/C=N\O)CCNC1**

bond,length (Å)
C1-P2,1.830
P2-C3,1.887
C3-Cl4,1.785
C3-S5,1.791
S5-C6,1.766
S5=O7,1.436
S5=O8,1.431
P2-C9,1.881
C9-C10,1.505
C10=N11,1.278
N11-O12,1.401
C9-C13,1.563
C13-C14,1.525
C14-N15,1.460
N15-C16,1.466
C16-C9,1.549

angle,value (degrees)
C1-P2-C3,105.1
C1-P2-C9,103.3
C3-P2-C9,98.1
P2-C3-Cl4,109.2
P2-C3-S5,116.4
Cl4-C3-S5,109.3
C3-S5-C6,104.0
C3-S5-O7,105.8
C3-S5-O8,109.9
C6-S5-O7,107.4
C6-S5-O8,108.5
O7-S5-O8,120.1
P2-C9-C10,105.1
P2-C9-C13,106.9